**Calculated conformers (isolated molecules, atoms numbered as in the SMILES, hydrogens last, from a machine-learned potential, ±0.1 kcal/mol)**

**NC[C@H]1C[C@@H](C[C@@H](O)C(F)F)CCCO1**

| conformer | shape | relative energy (kcal/mol) |
| --- | --- | --- |
| 1 | H16-N1-C2-C3 -63°; N1-C2-C3-C4 66°; C4-C5-C6-C7 -170°; C5-C6-C7-O8 57°; C6-C7-O8-H27 -180° | 0.00 |
| 2 | H16-N1-C2-C3 49°; N1-C2-C3-C4 176°; C4-C5-C6-C7 -173°; C5-C6-C7-O8 58°; C6-C7-O8-H27 174° | 0.32 |
| 3 | H16-N1-C2-C3 63°; N1-C2-C3-C4 180°; C4-C5-C6-C7 -58°; C5-C6-C7-O8 -179°; C6-C7-O8-H27 -42° | 0.68 |
| 4 | H16-N1-C2-C3 -64°; N1-C2-C3-C4 -178°; C4-C5-C6-C7 -63°; C5-C6-C7-O8 79°; C6-C7-O8-H27 172° | 0.69 |
| 5 | H16-N1-C2-C3 -67°; N1-C2-C3-C4 176°; C4-C5-C6-C7 -175°; C5-C6-C7-O8 -77°; C6-C7-O8-H27 -173° | 1.03 |

**NC[C@H]1C[C@@H](CCCc2cncnn2)CCO1**

| conformer | shape | relative energy (kcal/mol) |
| --- | --- | --- |
| 1 | H18-N1-C2-C3 177°; N1-C2-C3-C4 176°; C4-C5-C6-C7 -64°; C5-C6-C7-C8 -177°; C6-C7-C8-C9 -64°; C2 on C3 equatorial; C6 on C5 equatorial | 0.00 |
| 2 | H18-N1-C2-C3 -64°; N1-C2-C3-C4 180°; C4-C5-C6-C7 -175°; C5-C6-C7-C8 175°; C6-C7-C8-C9 62°; C2 on C3 equatorial; C6 on C5 equatorial | 0.39 |
| 3 | H18-N1-C2-C3 67°; N1-C2-C3-C4 -62°; C4-C5-C6-C7 -60°; C5-C6-C7-C8 -71°; C6-C7-C8-C9 72°; C2 on C3 equatorial; C6 on C5 equatorial | 0.79 |
| 4 | H18-N1-C2-C3 -51°; N1-C2-C3-C4 -63°; C4-C5-C6-C7 -64°; C5-C6-C7-C8 -176°; C6-C7-C8-C9 -180°; C2 on C3 equatorial; C6 on C5 equatorial | 0.94 |
| 5 | H18-N1-C2-C3 -179°; N1-C2-C3-C4 -60°; C4-C5-C6-C7 -177°; C5-C6-C7-C8 173°; C6-C7-C8-C9 61°; C2 on C3 equatorial; C6 on C5 equatorial | 0.95 |

**NC[C@H]1C[C@H](CNc2nsc3nnc(NN)nc23)SN1**

| conformer | shape | relative energy (kcal/mol) |
| --- | --- | --- |
| 1 | H21-N1-C2-C3 59°; N1-C2-C3-C4 -180°; C4-C5-C6-N7 -176°; C5-C6-N7-C8 -70°; C6-N7-C8-N9 -15° | 0.00 |
| 2 | H21-N1-C2-C3 -68°; N1-C2-C3-C4 177°; C4-C5-C6-N7 -57°; C5-C6-N7-C8 163°; C6-N7-C8-N9 -16° | 0.38 |
| 3 | H21-N1-C2-C3 60°; N1-C2-C3-C4 64°; C4-C5-C6-N7 -171°; C5-C6-N7-C8 -71°; C6-N7-C8-N9 -13° | 1.79 |
| 4 | H21-N1-C2-C3 -58°; N1-C2-C3-C4 64°; C4-C5-C6-N7 -171°; C5-C6-N7-C8 -72°; C6-N7-C8-N9 -13° | 1.82 |
| 5 | H21-N1-C2-C3 74°; N1-C2-C3-C4 64°; C4-C5-C6-N7 70°; C5-C6-N7-C8 71°; C6-N7-C8-N9 10° | 2.54 |

**NC[C@H]1C[C@@H](CNc2nsc3nnc(NN)nc23)SN1**

| conformer | shape | relative energy (kcal/mol) |
| --- | --- | --- |
| 1 | H21-N1-C2-C3 168°; N1-C2-C3-C4 60°; C4-C5-C6-N7 67°; C5-C6-N7-C8 -90°; C6-N7-C8-N9 -38°; hydrogen bond N20-H···N17 2.26 Å | 0.00 |
| 2 | H21-N1-C2-C3 61°; N1-C2-C3-C4 175°; C4-C5-C6-N7 59°; C5-C6-N7-C8 -96°; C6-N7-C8-N9 -15° | 0.05 |
| 3 | H21-N1-C2-C3 -65°; N1-C2-C3-C4 179°; C4-C5-C6-N7 178°; C5-C6-N7-C8 69°; C6-N7-C8-N9 15° | 1.65 |
| 4 | H21-N1-C2-C3 62°; N1-C2-C3-C4 175°; C4-C5-C6-N7 -178°; C5-C6-N7-C8 173°; C6-N7-C8-N9 -12° | 2.49 |
| 5 | H21-N1-C2-C3 -76°; N1-C2-C3-C4 179°; C4-C5-C6-N7 -180°; C5-C6-N7-C8 71°; C6-N7-C8-N9 14° | 3.49 |

**NC[C@@H]1C[C@](CO)(C(=O)O)C1**

| conformer | shape | relative energy (kcal/mol) |
| --- | --- | --- |
| 1 | H12-N1-C2-C3 -99°; N1-C2-C3-C4 46°; C4-C5-C6-O7 -67°; C5-C6-O7-H21 -65°; C4-C5-C8-O9 124°; hydrogen bond O7-H···O9 2.08 Å; hydrogen bond O10-H···N1 1.82 Å | 0.00 |
| 2 | H12-N1-C2-C3 68°; N1-C2-C3-C4 170°; C4-C5-C6-O7 -68°; C5-C6-O7-H21 -66°; C4-C5-C8-O9 123°; hydrogen bond O7-H···O9 2.14 Å | 2.65 |
| 3 | H12-N1-C2-C3 -59°; N1-C2-C3-C4 -67°; C4-C5-C6-O7 -67°; C5-C6-O7-H21 -66°; C4-C5-C8-O9 121°; hydrogen bond O7-H···O9 2.14 Å | 2.67 |
| 4 | H12-N1-C2-C3 -64°; N1-C2-C3-C4 175°; C4-C5-C6-O7 160°; C5-C6-O7-H21 68°; C4-C5-C8-O9 -40° | 4.19 |

**NC[C@@H]1C[C@@](CO)(C(=O)O)C1**

| conformer | shape | relative energy (kcal/mol) |
| --- | --- | --- |
| 1 | H12-N1-C2-C3 80°; N1-C2-C3-C4 54°; C4-C5-C6-O7 -167°; C5-C6-O7-H21 -66°; C4-C5-C8-O9 -137°; hydrogen bond O7-H···O9 2.15 Å | 0.00 |
| 2 | H12-N1-C2-C3 175°; N1-C2-C3-C4 -66°; C4-C5-C6-O7 65°; C5-C6-O7-H21 65°; C4-C5-C8-O9 -123°; hydrogen bond O7-H···O9 2.13 Å | 0.41 |
| 3 | H12-N1-C2-C3 157°; N1-C2-C3-C4 49°; C4-C5-C6-O7 -38°; C5-C6-O7-H21 -39°; C4-C5-C8-O9 -4°; hydrogen bond O7-H···N1 2.03 Å | 0.41 |
| 4 | H12-N1-C2-C3 -179°; N1-C2-C3-C4 170°; C4-C5-C6-O7 58°; C5-C6-O7-H21 67°; C4-C5-C8-O9 63° | 1.85 |
| 5 | H12-N1-C2-C3 176°; N1-C2-C3-C4 -67°; C4-C5-C6-O7 55°; C5-C6-O7-H21 63°; C4-C5-C8-O9 76° | 1.89 |